# Tautomeric equilibria (computed, isolated molecules, 298.15 K, from a machine-learned potential, ±0.5 kcal/mol)

tautomer A	tautomer B	ΔH (A to B) (kcal/mol)	ΔG (A to B) (kcal/mol)
CSC(O)=CCC(=O)OC(F)(F)F	CSC(=O)CCC(=O)OC(F)(F)F	-19.1	-19.4
CSC(=O)CC=C(O)OC(F)(F)F	CSC(=O)CCC(=O)OC(F)(F)F	-19.4	-19.9
CSC(O)=CC=C(O)OC(F)(F)F	CSC(=O)CCC(=O)OC(F)(F)F	-36.5	-36.8
CSC(O)=CCC(=O)S(C)(=O)=O	CSC(=O)CCC(=O)S(C)(=O)=O	-17.1	-17.6
CSC(=O)CC=C(O)S(C)(=O)=O	CSC(=O)CCC(=O)S(C)(=O)=O	-7.9	-8.0
CSC(O)=CC=C(O)S(C)(=O)=O	CSC(=O)CCC(=O)S(C)(=O)=O	-21.1	-22.0
CSC(O)=CCC=O	CSC(=O)CCC=O	-18.3	-18.8
CSC(O)=CC=CO	CSC(=O)CCC=O	-24.1	-24.0
CSC(=O)CC=CO	CSC(=O)CCC=O	-6.3	-7.1
C[Si](C)(C)C(O)=CCC(=O)C1CCC1	C[Si](C)(C)C(=O)CCC(=O)C1CCC1	-5.4	-6.3
C[Si](C)(C)C(=O)CC=C(O)C1CCC1	C[Si](C)(C)C(=O)CCC(=O)C1CCC1	-8.7	-9.8
C[Si](C)(C)C(O)=CC=C(O)C1CCC1	C[Si](C)(C)C(=O)CCC(=O)C1CCC1	-11.0	-11.7
C[Si](C)(C)C(O)=CCC(O)=C1CCC1	C[Si](C)(C)C(=O)CCC(=O)C1CCC1	-17.2	-17.4
C[Si](C)(C)C(=O)CC=C(O)OC(F)(F)F	C[Si](C)(C)C(=O)CCC(=O)OC(F)(F)F	-24.5	-24.1
C[Si](C)(C)C(O)=CC=C(O)OC(F)(F)F	C[Si](C)(C)C(=O)CCC(=O)OC(F)(F)F	-22.8	-23.5
C[Si](C)(C)C(O)=CCC(=O)OC(F)(F)F	C[Si](C)(C)C(=O)CCC(=O)OC(F)(F)F	-5.5	-6.2
C[Si](C)(C)C(=O)CC=CO	C[Si](C)(C)C(=O)CCC=O	-6.7	-7.5
C[Si](C)(C)C(O)=CCC=O	C[Si](C)(C)C(=O)CCC=O	-4.6	-5.3
C[Si](C)(C)C(O)=CC=CO	C[Si](C)(C)C(=O)CCC=O	-9.7	-10.7
Cc1ccc(C(O)=CCC(=O)C=C(O)O)cc1	Cc1ccc(C(=O)CCC(=O)CC(=O)O)cc1	-18.8	-19.2
C=C1C=CC(C(=O)CC=C(O)CC(=O)O)C=C1	Cc1ccc(C(=O)CCC(=O)CC(=O)O)cc1	-40.6	-41.5
Cc1ccc(C(=O)CCC(=O)C=C(O)O)cc1	Cc1ccc(C(=O)CCC(=O)CC(=O)O)cc1	-6.3	-6.9
Cc1ccc(C(=O)CCC(O)=CC(=O)O)cc1	Cc1ccc(C(=O)CCC(=O)CC(=O)O)cc1	0.3	0.2
N#CC(=O)CC=C(O)C(=O)O	N#CC(=O)CCC(=O)C(=O)O	-3.9	-3.7
N#CC(=O)C=CC(=O)C(O)O	N#CC(=O)CCC(=O)C(=O)O	-25.4	-24.7
N#CC(=O)C=CC(O)C(=O)O	N#CC(=O)CCC(=O)C(=O)O	-10.4	-10.1
N#CC(O)=CCC(=O)C(=O)O	N#CC(=O)CCC(=O)C(=O)O	-7.0	-6.6
N#CC(O)=CCC(=O)OC(F)(F)F	N#CC(=O)CCC(=O)OC(F)(F)F	-6.5	-7.1
N#CC(O)=CC=C(O)OC(F)(F)F	N#CC(=O)CCC(=O)OC(F)(F)F	-23.2	-23.5
N#CC(=O)CC=C(O)OC(F)(F)F	N#CC(=O)CCC(=O)OC(F)(F)F	-22.5	-22.9
N#CC(O)=CCC(=O)c1cccs1	N#CC(=O)CCC(=O)c1cccs1	-4.8	-5.5
N#CC(O)=CC=C(O)c1cccs1	N#CC(=O)CCC(=O)c1cccs1	-12.8	-13.0
N#CC(=O)CC=C(O)c1cccs1	N#CC(=O)CCC(=O)c1cccs1	-11.9	-12.2
N#CCC(=O)CC=C(O)CCl	N#CCC(=O)CCC(=O)CCl	-10.1	-10.8
N#CCC(=O)CCC(O)=CCl	N#CCC(=O)CCC(=O)CCl	-8.4	-8.8
N#CCC(O)=CC=C(O)CCl	N#CCC(=O)CCC(=O)CCl	-13.9	-15.1
N#CCC(O)=CCC(=O)CCl	N#CCC(=O)CCC(=O)CCl	-9.1	-9.8
N#CCC(=O)CCC(O)=CN	N#CCC(=O)CCC(=O)CN	-7.5	-9.1
N#CC=C(O)CC=C(O)CN	N#CCC(=O)CCC(=O)CN	-11.8	-13.6
N#CCC(O)=CCC(O)C=N	N#CCC(=O)CCC(=O)CN	-17.3	-19.1
N#CCC(=O)CCC(O)C=N	N#CCC(=O)CCC(=O)CN	-8.3	-9.2